One bond to hydrogen stretched or pressed, calculated positions (bohr) and forces (hartree/bohr, ±0.00018). Atoms in the order of the SMILES, hydrogens last

molecule                          bond     relaxed length (bohr)  length (bohr)  force on H, away from its neighbour (hartree/bohr)  energy above the relaxed shape (hartree)
O=C[C@@H](/C=C\Br)CCO             C8–H17   2.059                  2.263          -0.0509                                             0.0058
C=CCCC(=O)O/N=C\C#N               C9–H19   2.038                  1.794          0.1324                                              0.0143
COc1ccc(CC(=O)OO[N+](=O)[O-])cc1  C15–H24  2.046                  1.882          0.0754                                              0.0057
CC[C@H]1CC[C@@H](CN)CC1           C9–H26   2.063                  2.476          -0.0741                                             0.0188
C#CC/C=C\[C@@H](OC=C)c1ccc(N)cc1  N14–H28  1.901                  1.749          0.0925                                              0.0064
CC#Cc1ccc(C(C)C)cc1               C9–H21   2.061                  1.814          0.1231                                              0.0133

**O=C[C@@H](/C=C\Br)CCO**

18
positions, forces
O 5.192 0.390 -2.750 -0.0008 -0.0006 0.0003
C 3.627 -1.087 -1.998 0.0009 0.0005 -0.0002
C 1.383 -0.405 -0.371 -0.0001 -0.0001 0.0007
C 1.512 2.276 0.486 -0.0001 0.0002 0.0005
C 1.062 3.155 2.793 0.0001 -0.0007 -0.0006
Br 0.170 1.101 5.582 -0.0001 0.0000 -0.0002
C -1.024 -0.958 -1.909 -0.0021 -0.0005 -0.0011
C -3.417 -0.879 -0.322 -0.0359 -0.0093 -0.0260
O -3.438 -2.794 1.550 -0.0008 0.0009 -0.0031
H 3.724 -3.105 -2.525 0.0000 0.0000 -0.0001
H 1.400 -1.696 1.244 0.0002 0.0002 -0.0001
H 2.035 3.663 -0.928 0.0000 -0.0001 0.0001
H 1.181 5.122 3.298 0.0000 0.0005 0.0001
H -0.867 -2.836 -2.751 0.0001 -0.0001 -0.0001
H -1.177 0.408 -3.451 -0.0001 0.0000 0.0001
H -3.654 0.985 0.535 -0.0014 -0.0004 -0.0010
H -5.203 -1.255 -1.660 0.0401 0.0089 0.0300
H -2.669 -2.123 3.049 0.0001 0.0006 0.0006

**C=CCCC(=O)O/N=C\C#N**

19
positions, forces
C 6.534 -1.209 -0.616 0.0000 0.0003 0.0000
C 4.469 -0.910 0.792 0.0001 -0.0004 -0.0002
C 3.278 1.600 1.331 0.0002 0.0001 0.0002
C 0.652 1.846 0.166 0.0000 0.0001 -0.0003
C -1.220 0.077 1.359 -0.0004 0.0002 -0.0005
O -1.011 -1.054 3.289 0.0001 -0.0003 0.0004
O -3.352 -0.020 -0.175 -0.0004 -0.0006 0.0008
N -5.249 -1.521 0.838 0.0025 0.0017 -0.0008
C -7.151 -1.580 -0.656 0.1002 0.0704 -0.0387
C -7.291 -0.284 -3.035 0.0010 0.0012 -0.0013
N -7.473 0.732 -4.964 0.0000 -0.0002 0.0005
H 7.324 -3.058 -0.969 0.0000 0.0000 0.0000
H 7.495 0.398 -1.442 0.0000 -0.0001 0.0000
H 3.553 -2.550 1.607 -0.0001 0.0000 0.0000
H 3.122 1.872 3.368 0.0000 0.0001 0.0001
H 4.471 3.103 0.584 0.0000 0.0001 -0.0001
H -0.093 3.754 0.426 0.0000 -0.0001 -0.0001
H 0.688 1.498 -1.864 0.0000 0.0000 0.0004
H -8.552 -2.562 -0.117 -0.1034 -0.0725 0.0397

**COc1ccc(CC(=O)OO[N+](=O)[O-])cc1**

25
positions, forces
C -1.741 7.305 2.769 -0.0004 0.0003 0.0002
O -3.015 5.665 1.086 0.0004 0.0001 0.0001
C -1.659 3.717 0.113 -0.0007 0.0004 -0.0001
C 0.867 3.243 0.660 0.0000 0.0003 0.0002
C 2.067 1.183 -0.462 0.0008 -0.0007 -0.0001
C 0.793 -0.396 -2.120 0.0009 0.0014 0.0014
C 2.089 -2.661 -3.275 -0.0008 -0.0008 -0.0001
C 1.237 -5.015 -1.925 0.0010 0.0009 -0.0003
O -0.638 -6.206 -2.250 -0.0008 -0.0005 0.0000
O 3.004 -5.565 -0.052 0.0000 0.0004 0.0000
O 2.259 -7.700 1.338 0.0003 -0.0006 -0.0001
N 0.350 -6.904 3.252 0.0000 -0.0001 0.0001
O -0.213 -4.734 3.279 -0.0003 0.0008 0.0000
O -0.281 -8.685 4.465 -0.0001 -0.0004 0.0001
C -1.747 0.097 -2.640 0.0358 0.0438 0.0446
C -2.965 2.131 -1.545 0.0016 0.0002 0.0010
H -0.141 8.223 1.848 -0.0001 0.0000 -0.0001
H -3.116 8.722 3.323 0.0002 -0.0002 0.0000
H -1.084 6.294 4.442 0.0000 -0.0001 -0.0001
H 1.916 4.437 1.938 -0.0001 -0.0002 -0.0002
H 4.030 0.813 -0.017 -0.0002 0.0002 -0.0001
H 4.130 -2.478 -3.135 0.0004 0.0001 -0.0001
H 1.562 -2.886 -5.251 0.0002 0.0000 0.0003
H -2.696 -1.038 -3.803 -0.0381 -0.0453 -0.0467
H -4.927 2.529 -1.939 -0.0003 0.0000 -0.0001

**CC[C@H]1CC[C@@H](CN)CC1**

29
positions, forces
C 6.412 0.574 -0.625 -0.0003 -0.0002 -0.0005
C 3.859 -0.106 -1.770 0.0010 0.0002 -0.0002
C 2.333 -1.977 -0.180 -0.0004 0.0011 0.0007
C 1.634 -0.958 2.437 0.0006 0.0001 0.0003
C -0.331 1.147 2.303 0.0013 -0.0001 -0.0008
C -2.724 0.298 0.933 -0.0038 -0.0022 -0.0025
C -4.634 2.460 0.816 -0.0008 -0.0002 -0.0004
N -7.112 1.882 -0.242 -0.0006 0.0005 0.0004
C -2.060 -0.719 -1.683 -0.0503 -0.0229 -0.0264
C -0.078 -2.812 -1.544 -0.0040 -0.0028 -0.0023
H 7.515 1.734 -1.920 0.0000 0.0000 0.0001
H 6.204 1.631 1.127 0.0000 0.0001 0.0003
H 7.505 -1.124 -0.211 0.0000 0.0000 0.0000
H 4.157 -0.949 -3.633 -0.0002 0.0000 0.0002
H 2.777 1.620 -2.092 -0.0002 0.0001 -0.0001
H 3.525 -3.648 0.086 -0.0005 0.0001 -0.0002
H 3.316 -0.306 3.436 -0.0002 -0.0001 -0.0001
H 0.858 -2.514 3.555 -0.0002 -0.0001 0.0000
H 0.456 2.788 1.320 0.0002 0.0002 0.0000
H -0.807 1.784 4.208 -0.0005 -0.0001 -0.0003
H -3.571 -1.250 2.026 0.0001 0.0002 0.0000
H -3.821 4.004 -0.290 0.0000 0.0000 0.0000
H -4.924 3.195 2.722 0.0001 0.0001 0.0002
H -6.951 1.310 -2.058 0.0003 0.0000 0.0004
H -7.921 0.437 0.716 0.0002 0.0003 -0.0001
H -4.088 -1.589 -2.805 0.0610 0.0263 0.0329
H -1.363 0.843 -2.847 -0.0033 -0.0012 -0.0020
H -0.893 -4.420 -0.529 0.0004 0.0004 -0.0002
H 0.386 -3.479 -3.442 -0.0001 0.0002 0.0005

**C#CC/C=C\[C@@H](OC=C)c1ccc(N)cc1**

31
positions, forces
C -2.837 -0.140 -7.601 -0.0002 0.0000 0.0000
C -0.636 -0.242 -7.024 0.0000 0.0000 0.0001
C 2.024 -0.317 -6.263 0.0001 0.0006 0.0000
C 2.737 1.945 -4.683 -0.0001 -0.0002 0.0004
C 2.965 1.993 -2.173 0.0000 0.0001 -0.0006
C 2.458 -0.160 -0.410 0.0004 -0.0001 0.0000
O 4.680 -0.439 1.092 -0.0003 0.0001 0.0002
C 4.919 -2.633 2.396 -0.0005 -0.0005 -0.0003
C 3.264 -4.525 2.583 0.0002 0.0011 -0.0004
C 0.137 0.382 1.169 0.0002 0.0001 0.0007
C 0.315 1.506 3.538 -0.0002 -0.0001 -0.0001
C -1.841 2.050 4.930 -0.0003 0.0001 0.0005
C -4.233 1.483 3.976 -0.0005 0.0001 -0.0025
N -6.410 2.120 5.329 -0.0124 -0.0075 -0.0883
C -4.413 0.374 1.587 0.0001 0.0002 0.0004
C -2.250 -0.169 0.210 -0.0003 -0.0003 -0.0008
H -4.773 -0.046 -8.119 0.0001 -0.0001 -0.0001
H 2.387 -2.071 -5.252 -0.0001 -0.0005 0.0001
H 3.197 -0.358 -7.957 0.0000 0.0000 -0.0001
H 3.035 3.683 -5.719 0.0000 0.0001 0.0000
H 3.470 3.751 -1.251 0.0000 -0.0002 0.0000
H 2.157 -1.912 -1.460 -0.0001 0.0000 -0.0001
H 6.735 -2.697 3.325 0.0003 0.0001 0.0002
H 3.795 -6.156 3.680 0.0002 -0.0006 0.0004
H 1.409 -4.488 1.741 0.0000 -0.0001 -0.0001
H 2.156 1.933 4.316 0.0001 -0.0001 0.0000
H -1.672 2.920 6.774 0.0001 0.0000 -0.0001
H -6.174 2.213 7.060 0.0125 0.0066 0.0914
H -7.930 1.061 4.899 0.0003 0.0007 -0.0015
H -6.257 -0.058 0.813 0.0002 0.0000 0.0000
H -2.429 -1.012 -1.649 0.0000 0.0002 0.0005

**CC#Cc1ccc(C(C)C)cc1**

26
positions, forces
C -7.401 7.779 0.702 -0.0001 0.0003 0.0002
C -5.485 5.799 0.611 0.0002 -0.0001 -0.0002
C -3.898 4.159 0.534 -0.0006 0.0005 0.0001
C -2.028 2.209 0.458 0.0001 -0.0003 -0.0002
C -1.315 1.111 -1.841 -0.0001 0.0001 -0.0005
C 0.491 -0.786 -1.906 0.0000 0.0002 0.0007
C 1.643 -1.650 0.308 0.0001 0.0001 -0.0005
C 3.609 -3.716 0.240 0.0007 -0.0007 0.0029
C 5.921 -2.925 -1.296 0.0297 -0.0158 0.1119
C 2.510 -6.186 -0.772 0.0005 0.0002 -0.0009
C 0.927 -0.547 2.588 -0.0004 0.0003 0.0007
C -0.882 1.355 2.677 0.0005 -0.0003 0.0001
H -6.842 9.393 -0.445 0.0000 -0.0003 0.0001
H -7.680 8.430 2.633 0.0001 0.0000 -0.0001
H -9.204 7.083 -0.005 0.0000 0.0000 -0.0001
H -2.192 1.760 -3.569 0.0002 -0.0001 0.0004
H 1.007 -1.603 -3.707 0.0002 -0.0002 -0.0005
H 4.215 -4.039 2.188 -0.0005 -0.0001 0.0002
H 6.721 -1.167 -0.583 0.0005 -0.0008 0.0019
H 7.375 -4.383 -1.216 0.0002 0.0001 0.0019
H 5.478 -2.674 -3.037 -0.0307 0.0171 -0.1180
H 0.872 -6.778 0.323 -0.0003 -0.0001 0.0003
H 1.915 -5.967 -2.734 -0.0001 -0.0002 0.0001
H 3.920 -7.687 -0.705 -0.0001 0.0001 0.0000
H 1.795 -1.187 4.326 -0.0001 0.0001 -0.0002
H -1.416 2.189 4.463 0.0000 -0.0001 -0.0002